**Conformers, calculated (gas phase, atoms numbered as in the SMILES, hydrogens last, from a machine-learned potential, ±0.004 eV)**

O=[N+]([O-])[C@@]12CCCC[C@@H]1CS2

| conformer | shape | energy above the lowest (eV) |
| --- | --- | --- |
| 1 | O1-N2-C4-C5 -102° | 0.000 |
| 2 | O1-N2-C4-C5 43° | 0.006 |
| 3 | O1-N2-C4-C5 79° | 0.057 |
| 4 | O1-N2-C4-C5 -100° | 0.089 |

CC(=O)N(C(C)=O)[C@@H]1CC[C@@H](C)C[C@@](CO)(C(N)=O)C1

| conformer | shape | energy above the lowest (eV) |
| --- | --- | --- |
| 1 | C1-C2-N4-C5 -14°; C2-N4-C5-C6 -178°; C2-N4-C8-C9 74°; C13-C14-C15-O16 -175°; C14-C15-O16-H40 69°; hydrogen bond N18-H···O16 1.98 Å | 0.000 |
| 2 | C1-C2-N4-C5 -171°; C2-N4-C5-C6 0°; C2-N4-C8-C9 -111°; C13-C14-C15-O16 54°; C14-C15-O16-H40 -178°; hydrogen bond N18-H···O16 1.95 Å | 0.047 |
| 3 | C1-C2-N4-C5 -150°; C2-N4-C5-C6 2°; C2-N4-C8-C9 34°; C13-C14-C15-O16 50°; C14-C15-O16-H40 59°; hydrogen bond O16-H···O19 1.92 Å; hydrogen bond N18-H···O7 1.91 Å | 0.049 |
| 4 | C1-C2-N4-C5 -30°; C2-N4-C5-C6 -12°; C2-N4-C8-C9 -118°; C13-C14-C15-O16 176°; C14-C15-O16-H40 -71°; hydrogen bond O16-H···O19 2.14 Å; hydrogen bond N18-H···O3 2.04 Å | 0.149 |
| 5 | C1-C2-N4-C5 10°; C2-N4-C5-C6 -169°; C2-N4-C8-C9 63°; C13-C14-C15-O16 -179°; C14-C15-O16-H40 164°; hydrogen bond N18-H···O16 1.96 Å | 0.164 |